# Isomers of C8H5N7O3S3, calculated (gas phase, 298.15 K, ±1.3 kJ/mol)

isomer: relative enthalpy (kJ/mol)
- NS(=O)(=O)/C=C/C(=N/O)c1nsc(C#Cc2nnsn2)n1: 0.0
- NS(=O)(=O)/C=C/C(=N\O)c1nsc(C#Cc2nnsn2)n1: 0.3
- NS(=O)(=O)/C=C\C(=N\O)c1nsc(C#Cc2nnsn2)n1: 7.9
- NS(=O)(=O)/C=C\C(=N/O)c1nsc(C#Cc2nnsn2)n1: 13.0